Distorted molecules, computed positions (bohr) and forces (hartree/bohr, ±0.00018). Atoms in the order of the SMILES, hydrogens last

# COc1ccc([C@@H]2CC[C@H]2Br)cc1

Energy above the relaxed shape: 0.0190 hartree

Positions:
C1 0.974 1.828 -8.595
O2 -0.829 0.661 -6.937
C3 -0.322 0.438 -4.525
C4 -2.226 -0.700 -3.059
C5 -1.864 -0.992 -0.492
C6 0.382 -0.147 0.734
C7 0.604 -0.411 3.511
C8 0.046 -3.039 4.825
C9 -0.925 -1.413 7.061
C10 -1.182 0.697 5.307
Br11 -0.534 4.167 6.508
C12 2.206 0.907 -0.749
C13 1.862 1.305 -3.378
H14 2.841 0.799 -8.445
H15 0.356 1.731 -10.513
H16 1.261 3.804 -7.890
H17 -3.912 -1.398 -3.961
H18 -3.272 -1.945 0.644
H19 2.514 0.119 4.086
H20 -1.588 -3.925 3.926
H21 1.626 -4.187 5.161
H22 -2.525 -2.080 8.188
H23 0.621 -1.114 8.472
H24 -3.156 0.795 4.506
H25 3.884 1.630 0.078
H26 3.310 2.252 -4.444

Forces:
C1 0.0287 0.0014 0.0432
O2 -0.0095 0.0020 -0.0578
C3 0.0052 0.0028 0.0301
C4 0.0068 -0.0034 0.0103
C5 0.0112 0.0032 0.0034
C6 -0.0307 -0.0101 -0.0078
C7 0.0406 -0.0254 -0.0155
C8 -0.0313 0.0348 -0.0051
C9 0.0217 -0.0304 0.0528
C10 -0.0577 0.0458 -0.0097
Br11 -0.0008 -0.0074 -0.0022
C12 -0.0021 0.0137 -0.0247
C13 0.0015 -0.0083 0.0167
H14 -0.0184 0.0108 -0.0020
H15 -0.0117 0.0003 -0.0064
H16 -0.0010 -0.0140 -0.0140
H17 -0.0016 0.0006 -0.0025
H18 -0.0035 0.0014 -0.0019
H19 0.0010 0.0006 0.0001
H20 0.0094 -0.0066 -0.0008
H21 0.0161 -0.0200 0.0009
H22 -0.0016 0.0036 -0.0074
H23 -0.0088 0.0004 -0.0136
H24 0.0207 0.0007 0.0072
H25 0.0135 0.0038 0.0077
H26 0.0025 0.0000 -0.0008

# CC(C)CC(=O)/C=C\CF

Energy above the relaxed shape: 0.0367 hartree

Positions:
C1 -0.310 -2.078 5.776
C2 -0.649 -1.830 2.958
C3 0.192 -4.254 1.725
C4 0.647 0.485 1.986
C5 -0.248 1.132 -0.788
O6 -1.877 0.011 -2.009
C7 1.317 2.987 -2.176
C8 0.846 3.918 -4.506
C9 -0.936 2.619 -6.248
F10 -0.839 3.850 -8.648
H11 -1.031 -0.324 6.595
H12 1.801 -1.993 6.161
H13 -1.143 -3.577 6.563
H14 -2.779 -1.547 2.432
H15 -0.715 -6.022 2.355
H16 -0.118 -4.121 -0.453
H17 2.203 -4.469 1.972
H18 0.110 2.277 2.941
H19 2.710 0.338 1.936
H20 2.600 4.157 -1.072
H21 1.991 5.454 -5.284
H22 -0.846 0.631 -6.497
H23 -2.957 2.929 -5.652

Forces:
C1 0.0553 0.0845 -0.0216
C2 -0.0535 -0.0098 -0.0005
C3 -0.0017 -0.0033 -0.0579
C4 -0.0180 0.0230 -0.0400
C5 0.0215 -0.0265 -0.0219
O6 0.0022 0.0057 0.0250
C7 -0.0006 0.0414 0.0141
C8 0.0072 -0.0315 -0.0007
C9 -0.0472 0.0455 -0.0150
F10 0.0071 -0.0120 0.0125
H11 -0.0020 -0.0040 0.0074
H12 -0.0237 -0.0089 -0.0001
H13 -0.0298 -0.0599 0.0291
H14 0.0345 -0.0063 0.0139
H15 -0.0006 0.0136 0.0024
H16 0.0043 -0.0048 0.0377
H17 0.0103 -0.0033 0.0029
H18 0.0058 -0.0136 0.0073
H19 -0.0017 0.0013 0.0012
H20 0.0031 -0.0077 0.0025
H21 -0.0071 -0.0058 0.0033
H22 0.0150 -0.0159 -0.0025
H23 0.0198 -0.0016 0.0009

# C=CO[C@@H](/C=C/B(O)O)c1ccncc1

Energy above the relaxed shape: 0.0127 hartree

Positions:
C1 1.361 -6.147 0.432
C2 1.776 -4.513 2.299
O3 1.703 -2.151 2.216
C4 1.376 -0.818 -0.192
C5 -1.349 -0.759 -1.034
C6 -3.328 -1.484 0.354
B7 -6.123 -1.331 -0.567
O8 -7.921 -2.497 0.851
O9 -6.885 -0.101 -2.710
C10 2.356 1.857 -0.039
C11 2.055 3.300 2.135
C12 2.913 5.780 2.123
N13 4.003 6.892 0.135
C14 4.274 5.486 -1.940
C15 3.493 2.985 -2.118
H16 1.542 -8.135 0.838
H17 0.812 -5.597 -1.452
H18 2.251 -5.122 4.188
H19 2.503 -1.852 -1.585
H20 -1.594 0.007 -2.925
H21 -2.949 -2.260 2.213
H22 -9.577 -2.287 0.142
H23 -5.547 0.764 -3.565
H24 1.189 2.505 3.803
H25 2.712 6.940 3.797
H26 5.170 6.400 -3.536
H27 3.795 1.939 -3.850

Forces:
C1 -0.0001 -0.0123 -0.0027
C2 0.0027 -0.0912 -0.0006
O3 -0.0049 0.1346 -0.0161
C4 0.0011 -0.0187 0.0070
C5 0.0008 -0.0010 0.0033
C6 0.0002 0.0001 0.0003
B7 -0.0009 -0.0001 -0.0004
O8 0.0004 0.0002 -0.0001
O9 0.0005 0.0000 0.0003
C10 0.0004 -0.0044 0.0089
C11 0.0003 0.0003 -0.0002
C12 -0.0003 0.0004 0.0009
N13 0.0000 -0.0004 0.0000
C14 -0.0003 0.0006 0.0000
C15 0.0002 -0.0020 -0.0013
H16 -0.0003 0.0000 -0.0009
H17 -0.0001 0.0002 0.0005
H18 0.0004 -0.0064 0.0012
H19 -0.0003 0.0005 -0.0002
H20 0.0007 0.0002 0.0001
H21 -0.0002 -0.0002 -0.0003
H22 0.0001 -0.0001 0.0000
H23 -0.0003 -0.0001 0.0000
H24 -0.0001 -0.0002 0.0002
H25 0.0001 -0.0001 -0.0003
H26 -0.0001 -0.0002 0.0001
H27 0.0000 0.0002 0.0003